# Electron affinities of radicals, computed (gas phase, 298.15 K, ±0.018 eV)

radical: anion, electron affinity (eV)
[CH2]S(=O)(=O)OC=CC: [CH2-]S(=O)(=O)OC=CC, 2.635
CC=C[S]: CC=C[S-], 2.058